Calculated conformers (isolated molecules, atoms numbered as in the SMILES, hydrogens last, machine-learned potential, ±0.4 kJ/mol)

**NC(=O)N1CC[C@H]2CCCC[C@H]2C1**

conformer: shape | relative energy (kJ/mol)
- 1: H14-N1-C2-O3 14°; N1-C2-N4-C5 -176°; C6 on C7 axial; C13 on C12 equatorial | 0.00
- 2: H14-N1-C2-O3 15°; N1-C2-N4-C5 -26°; C6 on C7 equatorial; C13 on C12 axial | 4.03
- 3: H14-N1-C2-O3 14°; N1-C2-N4-C5 -173°; C6 on C7 equatorial; C13 on C12 axial | 6.52
- 4: H14-N1-C2-O3 -15°; N1-C2-N4-C5 -180°; C6 on C7 equatorial; C13 on C12 axial | 18.93
- 5: H14-N1-C2-O3 -144°; N1-C2-N4-C5 8°; C6 on C7 equatorial; C13 on C12 axial | 20.92

**C[C@H](CC1CC1)OC(=O)C[SiH3]**

- 1: C1-C2-C3-C4 178°; C2-C3-C4-C5 -83°; C1-C2-O7-C8 -81°; C2-O7-C8-O9 -2°; O7-C8-C10-Si11 -86° | 0.00
- 2: C1-C2-C3-C4 69°; C2-C3-C4-C5 148°; C1-C2-O7-C8 -155°; C2-O7-C8-O9 3°; O7-C8-C10-Si11 96° | 0.33
- 3: C1-C2-C3-C4 173°; C2-C3-C4-C5 158°; C1-C2-O7-C8 -84°; C2-O7-C8-O9 -1°; O7-C8-C10-Si11 92° | 1.05
- 4: C1-C2-C3-C4 175°; C2-C3-C4-C5 87°; C1-C2-O7-C8 -83°; C2-O7-C8-O9 -2°; O7-C8-C10-Si11 -89° | 1.78
- 5: C1-C2-C3-C4 65°; C2-C3-C4-C5 149°; C1-C2-O7-C8 -80°; C2-O7-C8-O9 -2°; O7-C8-C10-Si11 -85° | 1.96

**ON[C@]1(Br)NCNc2nncnc2C[C@@H]1C(F)F**

- 1: H19-O1-N2-C3 -106°; O1-N2-C3-Br4 79°; C14-C15-C16-F17 74°; hydrogen bond N5-H···O1 2.08 Å | 0.00
- 2: H19-O1-N2-C3 -114°; O1-N2-C3-Br4 -48°; C14-C15-C16-F17 75° | 8.77
- 3: H19-O1-N2-C3 -59°; O1-N2-C3-Br4 58°; C14-C15-C16-F17 -63° | 11.00
- 4: H19-O1-N2-C3 -56°; O1-N2-C3-Br4 59°; C14-C15-C16-F17 -173° | 13.33
- 5: H19-O1-N2-C3 129°; O1-N2-C3-Br4 58°; C14-C15-C16-F17 -63° | 16.92

**O=S(=O)(Nc1cnn[nH]1)[C@H]1OCCCC[C@H]2COS[C@H]21**

- 1: O1-S2-N4-C5 -172°; S2-N4-C5-C6 -135°; O1-S2-C10-O11 -146°; hydrogen bond N9-H···O3 2.23 Å | 0.00
- 2: O1-S2-N4-C5 -42°; S2-N4-C5-C6 -132°; O1-S2-C10-O11 70°; hydrogen bond N9-H···O1 2.28 Å | 2.90
- 3: O1-S2-N4-C5 37°; S2-N4-C5-C6 162°; O1-S2-C10-O11 -64°; hydrogen bond N9-H···O1 2.20 Å | 14.09
- 4: O1-S2-N4-C5 174°; S2-N4-C5-C6 -124°; O1-S2-C10-O11 -63° | 24.84
- 5: O1-S2-N4-C5 -174°; S2-N4-C5-C6 -146°; O1-S2-C10-O11 -174°; hydrogen bond N9-H···O3 2.20 Å | 28.05

**O=S(=O)(Nc1cnn[nH]1)[C@H]1OCCCC[C@H]2COS[C@@H]21**

- 1: O1-S2-N4-C5 -178°; S2-N4-C5-C6 130°; O1-S2-C10-O11 -111°; hydrogen bond N9-H···O3 2.28 Å | 0.00
- 2: O1-S2-N4-C5 -52°; S2-N4-C5-C6 -132°; O1-S2-C10-O11 177°; hydrogen bond N9-H···O1 2.29 Å | 2.18
- 3: O1-S2-N4-C5 154°; S2-N4-C5-C6 -113°; O1-S2-C10-O11 179°; hydrogen bond N9-H···O11 2.10 Å | 6.39
- 4: O1-S2-N4-C5 174°; S2-N4-C5-C6 -131°; O1-S2-C10-O11 -55°; hydrogen bond N9-H···O3 2.29 Å | 7.03

**O=S(=O)(Nc1cnn[nH]1)[C@H]1OCCCC[C@@H]2COS[C@H]21**

- 1: O1-S2-N4-C5 -173°; S2-N4-C5-C6 -141°; O1-S2-C10-O11 -160°; hydrogen bond N9-H···O3 2.21 Å | 0.00
- 2: O1-S2-N4-C5 -174°; S2-N4-C5-C6 -139°; O1-S2-C10-O11 -164°; hydrogen bond N9-H···O3 2.23 Å | 5.35
- 3: O1-S2-N4-C5 -42°; S2-N4-C5-C6 -156°; O1-S2-C10-O11 28°; hydrogen bond N9-H···O1 2.13 Å | 20.25
- 4: O1-S2-N4-C5 180°; S2-N4-C5-C6 -128°; O1-S2-C10-O11 -53° | 30.14
- 5: O1-S2-N4-C5 44°; S2-N4-C5-C6 143°; O1-S2-C10-O11 -77°; hydrogen bond N9-H···O1 2.20 Å | 31.01